**Reaction energies (computed, isolated molecules, 298.15 K, ±3 kJ/mol)**

reaction: reaction enthalpy (kJ/mol) | ΔG (kJ/mol)
N#CC1CCCCC1C(F)(F)F + methane, C ⇌ hydrogen cyanide, C#N + CC1CCCCC1C(F)(F)F: 34 | 32
C#CCOC(=O)NCC(N)=O + water, O ⇌ C#CCOC(=O)NCC(=O)O + ammonia, N: 10 | 8
CSc1ccc(N)nn1 + chlorine, ClCl ⇌ Nc1ccc(SCCl)nn1 + hydrogen chloride, Cl: -107 | -104
CCC1(Br)CCCOC1 ⇌ CC=C1CCCOC1 + hydrogen bromide, Br: 78 | 29
COc1nnoc1F + chlorine, ClCl ⇌ Fc1onnc1OCCl + hydrogen chloride, Cl: -124 | -120